**Enthalpies of isomers (calculated, isolated molecules, 298.15 K, ±0.008 eV)**

C3H4F3OP

isomer: relative enthalpy (eV)
FC(F)(F)O/C=C\P: 0.000
FC(F)(F)O/C=C/P: 0.028

C6H10O2

C=C(O)CO/C=C/C: 0.000
C=C(O)CO/C=C\C: 0.010

C16H18N2O3S2

NS(=O)(=O)[C@@H]1CCSC[C@H]1CC(=O)c1ccc2cnccc2c1: 0.039
NS(=O)(=O)[C@@H]1CCSC[C@@H]1CC(=O)c1ccc2cnccc2c1: 0.000